## Bond lengths and angles of COC(=O)C[C@H](NC(C)=O)C(=O)NCS (computed, isolated molecules, atoms numbered as in the SMILES, hydrogens last)

bond	length (Å)
C1-O2	1.435
O2-C3	1.331
C3=O4	1.212
C3-C5	1.504
C5-C6	1.534
C6-N7	1.440
N7-C8	1.354
C8-C9	1.507
C8=O10	1.222
C6-C11	1.526
C11=O12	1.224
C11-N13	1.347
N13-C14	1.437
C14-S15	1.822

angle	value (degrees)
C1-O2-C3	114.9
O2-C3-O4	123.1
O2-C3-C5	111.1
O4-C3-C5	125.8
C3-C5-C6	114.3
C5-C6-N7	110.3
C5-C6-C11	111.7
N7-C6-C11	106.6
C6-N7-C8	121.2
N7-C8-C9	115.9
N7-C8-O10	121.7
C9-C8-O10	122.4
C6-C11-O12	121.3
C6-C11-N13	115.6